**Reaction thermochemistry (calculated, gas phase, 298.15 K, ±1.3 to 4 kJ/mol)**

reaction	type	reaction enthalpy (kJ/mol)	Gibbs energy of reaction (kJ/mol)
C#CC1CCC(CC)C1=O + C → C#CC1CCC(C)C1=O + CC	exchange of groups with methane	11.1	7.2
C#CC1CCC(CC)C1=O + NO → C#CC1CCC(CC)C1=NO + O	oxime formation	-41.1	-34.0
C#CC1CCC(CC)C1=O + [H][H] → C#CC1CCC(CC)C1O	hydrogenation of the C=O bond	-62.2	-25.4
C#CC1CCC(CC)C1=O + CO → C#CC1CCC(CC)C1(O)OC	addition of methanol to the carbonyl group	-36.7	20.6
O=Cc1c[nH]c2cc(O)ccc12 + [H][H] → OCc1c[nH]c2cc(O)ccc12	hydrogenation of the C=O bond	-52.1	-18.3
O=Cc1c[nH]c2cc(O)ccc12 + CO → COC(O)c1c[nH]c2cc(O)ccc12	addition of methanol to the carbonyl group	-29.5	22.5
O=Cc1c[nH]c2cc(O)ccc12 + C → C=O + Cc1c[nH]c2cc(O)ccc12	exchange of groups with methane	61.1	53.5
O=Cc1c[nH]c2cc(O)ccc12 + ClCl → O=Cc1c[nH]c2c(Cl)c(O)ccc12 + Cl	chlorination of the aromatic ring	-129.4	-126.8
C=CC(OC(=O)CC(C)=O)c1ccc(Cl)cc1 + [H][H] → CCC(OC(=O)CC(C)=O)c1ccc(Cl)cc1	hydrogenation of the C=C bond	-129.7	-94.8
C=CC(OC(=O)CC(C)=O)c1ccc(Cl)cc1 + C → C=C + CC(=O)CC(=O)OC(C)c1ccc(Cl)cc1	exchange of groups with methane	18.4	13.1
C=CC(OC(=O)CC(C)=O)c1ccc(Cl)cc1 + O → C=CC(OC(=O)CC(C)(O)O)c1ccc(Cl)cc1	hydration of the carbonyl group	-35.0	17.4
C=CC(OC(=O)CC(C)=O)c1ccc(Cl)cc1 + ClCl → C=CC(Cl)(OC(=O)CC(C)=O)c1ccc(Cl)cc1 + Cl	chlorination of a saturated carbon	-106.5	-101.9
OCC1CN(Br)CCO1 → O=CC1CN(Br)CCO1 + [H][H]	loss of hydrogen from the alcohol	87.3	48.6
OCC1CN(Br)CCO1 + C → CC1CN(Br)CCO1 + CO	exchange of groups with methane	24.1	15.3
OCC1CN(Br)CCO1 + ClCl → OC(Cl)C1CN(Br)CCO1 + Cl	chlorination of a saturated carbon	-135.0	-129.3
OCC1CN(Br)CCO1 → C=C1CN(Br)CCO1 + O	loss of water	38.3	-9.1
CCC(=C=O)C(F)(F)F + ClCl → O=C=C(CCCl)C(F)(F)F + Cl	chlorination of a saturated carbon	-114.6	-112.5
CCC(=C=O)C(F)(F)F + C → CC + CC(=C=O)C(F)(F)F	exchange of groups with methane	12.1	8.4
CCC(=C=O)C(F)(F)F + ClCl → CC(Cl)C(=C=O)C(F)(F)F + Cl	chlorination of a saturated carbon	-118.2	-113.9
C=CC(C)(C)CSC + O → CSCC(C)(C)CCO	addition of water to the C=C bond	-35.1	13.9
C=CC(C)(C)CSC + BrBr → CSCC(C)(C)C(Br)CBr	addition of bromine to the C=C bond	-113.1	-63.9
C=CC(C)(C)CSC + C → C=CC(C)CSC + CC	exchange of groups with methane	17.7	10.1
C=CC(C)(C)CSC + OO → C=CC(C)(C)CS(C)=O + O	oxidation of the sulfur atom with hydrogen peroxide	-217.1	-210.6
C=CC(O)C(=O)OCC(=O)OC + Br → COC(=O)COC(=O)C(O)C(C)Br	addition of hydrogen bromide to the C=C bond	-81.3	-34.6
C=CC(O)C(=O)OCC(=O)OC + Cl → COC(=O)COC(=O)C(O)CCCl	addition of hydrogen chloride to the C=C bond	-68.1	-22.0
C=CC(O)C(=O)OCC(=O)OC → C=CC(=O)C(=O)OCC(=O)OC + [H][H]	loss of hydrogen from the alcohol	84.1	47.1
C=CC(O)C(=O)OCC(=O)OC + BrBr → COC(=O)COC(=O)C(O)C(Br)CBr	addition of bromine to the C=C bond	-120.6	-72.1
C=CNC(C=C)C=C + C=CC=C → C=CC(C=C)NC1CC=CCC1	Diels-Alder reaction with 1,3-butadiene	-149.9	-88.9
C=CNC(C=C)C=C + C → C=CC + C=CCNC=C	exchange of groups with methane	13.7	3.7
C=CNC(C=C)C=C + Br → C=CC(C=C)NCCBr	addition of hydrogen bromide to the C=C bond	-54.8	-10.5
C=CNC(C=C)C=C + C=CC=C → C=CNC(C=C)C1CC=CCC1	Diels-Alder reaction with 1,3-butadiene	-167.6	-106.7
C=C + Br → CCBr	addition of hydrogen bromide to the C=C bond	-80.3	-41.1
C=C + O → CCO	addition of water to the C=C bond	-44.8	-3.9
C=C + Cl → CCCl	addition of hydrogen chloride to the C=C bond	-71.7	-32.6
C=C + BrBr → BrCCBr	addition of bromine to the C=C bond	-122.5	-80.6
CC(CCl)CC(=O)O + ClCl → CC(CC(=O)O)C(Cl)Cl + Cl	chlorination of a saturated carbon	-113.3	-110.1
CC(CCl)CC(=O)O + ClCl → CC(Cl)(CCl)CC(=O)O + Cl	chlorination of a saturated carbon	-125.2	-120.9
CC(CCl)CC(=O)O + C → CCCC(=O)O + CCCl	exchange of groups with methane	19.9	9.4
CC(CCl)CC(=O)O → CC(C)CCl + O=C=O	loss of carbon dioxide	-26.1	-71.2
CCC=CS(C)(=O)=O + O → CCC(O)CS(C)(=O)=O	addition of water to the C=C bond	-57.5	-8.3
CCC=CS(C)(=O)=O + [H][H] → CCCCS(C)(=O)=O	hydrogenation of the C=C bond	-125.4	-90.8
CCC=CS(C)(=O)=O + Br → CCCC(Br)S(C)(=O)=O	addition of hydrogen bromide to the C=C bond	-61.4	-16.8
CCC=CS(C)(=O)=O + Cl → CCCC(Cl)S(C)(=O)=O	addition of hydrogen chloride to the C=C bond	-53.2	-8.8
NC(=O)c1cccc(S(N)(=O)=O)c1 + ClCl → NC(=O)c1ccc(Cl)c(S(N)(=O)=O)c1 + Cl	chlorination of the aromatic ring	-110.7	-108.5
NC(=O)c1cccc(S(N)(=O)=O)c1 + O[N+](=O)[O-] → NC(=O)c1cccc(S(N)(=O)=O)c1[N+](=O)[O-] + O	nitration of the aromatic ring with nitric acid	-84.7	-76.7
NC(=O)c1cccc(S(N)(=O)=O)c1 + O → N + NS(=O)(=O)c1cccc(C(=O)O)c1	hydrolysis of the C(=O)-N bond	2.4	1.9
NC(=O)c1cccc(S(N)(=O)=O)c1 + O[N+](=O)[O-] → NC(=O)c1cc(S(N)(=O)=O)ccc1[N+](=O)[O-] + O	nitration of the aromatic ring with nitric acid	-95.4	-90.4